## Bonds broken and formed (computed, gas phase, 298.15 K, bond dissociation enthalpies in kcal/mol, machine-learned potential, ±0.5 kcal/mol)

C[Si](C)(C)NC(=O)NCO + O (water) -> O=C(O)NCO + C[Si](C)(C)N
Broken: C-N in C[Si](C)(C)NC(=O)NCO 107.1, O-H in O (water) 118.6
Formed: C-O in O=C(O)NCO 110.6, N-H in C[Si](C)(C)N 110.5
ΔH = 225.7 - 221.1 = 4.6 kcal/mol